**Enthalpies of isomers, calculated (isolated molecules, 298.15 K)**

**C13H13N3O (±0.03 eV)**

isomer	enthalpy above the lowest of these (eV)
O=C(Nc1cccc2ccncc12)NC1CC1	0.530
C=Cc1c(O)c(Cc2c[nH]nn2)cc2c1CC2	2.664
NCc1ccccc1NC(=O)c1cccnc1	0.000

**C7H11BO4 (±0.01 eV)**

isomer	enthalpy above the lowest of these (eV)
C=C(C)CC(=O)/C=C(\O)B(O)O	0.000
C=C(C)CC(=O)/C=C(/O)B(O)O	0.123

**C20H27NO (±0.04 eV)**

isomer	enthalpy above the lowest of these (eV)
C[C@H]1CCC[C@@H](OCCc2ccc3ccccc3c2)C[C@@H]1N	0.801
O=C(N[C@H]1CC[C@@H]2CCC[C@@H]2CC1)c1ccc2c(c1)CCC2	0.000
O[C@H](CCCc1cccc2c1CCCCC2)Cc1cc[nH]c1	0.834
CC(=O)c1cccc(C(C)C)c1NC[C@H]1C[C@H]2C[C@@H]3CC[C@]231	3.254